Electron affinities of radicals (computed, isolated molecules, 298.15 K, ±0.5 kcal/mol)

radical,anion,electron affinity (kcal/mol)
C=CC[N]C(=O)c1cccc(Cl)c1,C=CC[N-]C(=O)c1cccc(Cl)c1,73.9
[CH2]S(=O)(=O)c1cnc(Br)nc1,[CH2-]S(=O)(=O)c1cnc(Br)nc1,69.2
O=C1C=CC=C[C]1c1cccs1,O=c1cccc[c-]1-c1cccs1,59.0